Calculated electron affinities of radicals (isolated molecules, 298.15 K, ±2 kJ/mol)

radical                 anion                    electron affinity (kJ/mol)
COP([O])(=O)OCc1ccccc1  COP(=O)([O-])OCc1ccccc1  421